## Calculated conformers (isolated molecules, atoms numbered as in the SMILES, hydrogens last, machine-learned potential, ±0.4 kJ/mol)

### Nc1ccc(C(=O)CCC(=O)c2cccs2)cc1

conformer: shape, ΔE (kJ/mol)
1: H19-N1-C2-C3 -158°; C4-C5-C6-O7 -179°; C5-C6-C8-C9 173°; C6-C8-C9-C10 -69°; C8-C9-C10-O11 -16°, 0.00
2: H19-N1-C2-C3 25°; C4-C5-C6-O7 -179°; C5-C6-C8-C9 180°; C6-C8-C9-C10 179°; C8-C9-C10-O11 0°, 0.33
3: H19-N1-C2-C3 158°; C4-C5-C6-O7 0°; C5-C6-C8-C9 174°; C6-C8-C9-C10 -69°; C8-C9-C10-O11 -19°, 2.75
4: H19-N1-C2-C3 25°; C4-C5-C6-O7 -1°; C5-C6-C8-C9 -175°; C6-C8-C9-C10 70°; C8-C9-C10-O11 15°, 3.15
5: H19-N1-C2-C3 -24°; C4-C5-C6-O7 -180°; C5-C6-C8-C9 -180°; C6-C8-C9-C10 -179°; C8-C9-C10-O11 -1°, 4.26

### O=C(CCC(=O)C(=O)O)OC(F)(F)F

1: O1-C2-C3-C4 -8°; C2-C3-C4-C5 -67°; C3-C4-C5-O6 -8°; C4-C5-C7-O8 1°; C5-C7-O9-H19 0°; hydrogen bond O9-H···O6 2.04 Å, 0.00
2: O1-C2-C3-C4 2°; C2-C3-C4-C5 -178°; C3-C4-C5-O6 0°; C4-C5-C7-O8 0°; C5-C7-O9-H19 0°; hydrogen bond O9-H···O6 2.03 Å, 5.26
3: O1-C2-C3-C4 -2°; C2-C3-C4-C5 -179°; C3-C4-C5-O6 110°; C4-C5-C7-O8 0°; C5-C7-O9-H19 0°; hydrogen bond O9-H···O6 2.03 Å, 8.86
4: O1-C2-C3-C4 0°; C2-C3-C4-C5 -180°; C3-C4-C5-O6 0°; C4-C5-C7-O8 0°; C5-C7-O9-H19 180°, 14.03

### O=C(CCC(=O)C(F)(F)F)C(F)F

1: O1-C2-C3-C4 -4°; C2-C3-C4-C5 -69°; C3-C4-C5-O6 -9°; C4-C5-C7-F8 55°; O1-C2-C11-F12 126°, 0.00
2: O1-C2-C3-C4 0°; C2-C3-C4-C5 -180°; C3-C4-C5-O6 0°; C4-C5-C7-F8 59°; O1-C2-C11-F12 121°, 3.92
3: O1-C2-C3-C4 -20°; C2-C3-C4-C5 -66°; C3-C4-C5-O6 -2°; C4-C5-C7-F8 58°; O1-C2-C11-F12 -147°, 4.05

### O=C(CCC(=O)C(F)(F)F)C1CCC1

1: O1-C2-C3-C4 13°; C2-C3-C4-C5 65°; C3-C4-C5-O6 13°; C4-C5-C7-F8 -56°; O1-C2-C11-C12 -98°, 0.00
2: O1-C2-C3-C4 13°; C2-C3-C4-C5 66°; C3-C4-C5-O6 14°; C4-C5-C7-F8 -53°; O1-C2-C11-C12 -90°, 0.26
3: O1-C2-C3-C4 4°; C2-C3-C4-C5 -66°; C3-C4-C5-O6 -26°; C4-C5-C7-F8 179°; O1-C2-C11-C12 -88°, 2.74
4: O1-C2-C3-C4 -11°; C2-C3-C4-C5 -69°; C3-C4-C5-O6 -9°; C4-C5-C7-F8 -64°; O1-C2-C11-C12 -96°, 4.35
5: O1-C2-C3-C4 0°; C2-C3-C4-C5 179°; C3-C4-C5-O6 -3°; C4-C5-C7-F8 55°; O1-C2-C11-C12 -53°, 7.46